Isomers of C5H4ClF2NO2 (calculated, isolated molecules, 298.15 K, machine-learned potential, ±0.009 eV)

isomer: relative enthalpy (eV)
O=C1NC(=O)[C@H](C(F)F)[C@@H]1Cl: 0.129
O=C1NC(=O)[C@H](C(F)F)[C@H]1Cl: 0.000